## Acidities (calculated, isolated molecules, 298.15 K, from a machine-learned potential, ±0.02 eV)

### CN(C)COC(=O)CBr

| ion formed | atom | deprotonation enthalpy (eV) |
| --- | --- | --- |
| CN(C)COC(=O)[CH-]Br | C | 15.654 |

### C#CCCC(CCO)=NO

| ion formed | atom | deprotonation enthalpy (eV) |
| --- | --- | --- |
| C#CCCC(CCO)=N[O-] | O | 15.230 |
| C#CCCC(CC[O-])=NO | O | 15.873 |
| [C-]#CCCC(CCO)=NO | C | 16.028 |

### COCNc1cccc(OC(C)=O)c1

| ion formed | atom | deprotonation enthalpy (eV) |
| --- | --- | --- |
| COC[N-]c1cccc(OC(C)=O)c1 | N | 15.478 |
| [CH2-]C(=O)Oc1cccc(NCOC)c1 | C | 15.693 |